Geometry (computed, isolated molecules, Å, at the energy minimum)

C=CCOC(=O)c1ccncc1, C9H9NO2:

Rotational constants (GHz): 2.663, 0.457, 0.414

21
C=CCOC(=O)c1ccncc1
H 2.502 -3.682 0.960
H 2.466 -1.405 -1.099
C -1.093 2.190 -0.932
H -2.206 2.330 2.695
C -1.879 2.268 1.665
C 2.074 -2.158 -0.429
H 0.298 -3.084 0.314
H 0.178 -2.497 -1.365
H 3.963 -2.828 0.221
O 0.191 -0.153 -1.882
H -1.933 4.166 -0.964
H -0.791 2.183 -1.969
C -1.253 1.118 1.200
H -1.083 0.277 1.854
C 0.590 -2.299 -0.377
N -2.121 3.341 0.909
C 2.890 -2.927 0.289
C -1.728 3.288 -0.367
C -0.178 -0.104 -0.735
C -0.852 1.081 -0.131
O -0.038 -1.105 0.143

C=CCO[C@@](C)(N)[C@@]1(SC)N[C@H](NN)O[C@@]1(CO)NC(C)=O, C12H25N5O4S:

Rotational constants (GHz): 0.288, 0.260, 0.238

47
C=CCO[C@@](C)(N)[C@@]1(SC)N[C@H](NN)O[C@@]1(CO)NC(C)=O
N -0.826 4.007 -0.287
C -0.985 0.472 0.124
H -2.861 1.364 -0.240
H 0.285 -2.227 1.228
H 2.747 -0.045 2.405
C 0.260 0.620 1.099
H -0.276 -1.233 -0.721
C 1.513 -0.726 -3.238
O -0.615 1.288 -0.996
H -0.723 5.008 -0.234
C -2.266 -1.456 -0.891
S -0.119 0.813 2.872
H 2.689 1.118 1.263
H 1.488 -0.816 -4.314
N -1.151 -0.883 -0.352
C -2.282 1.109 0.649
O -3.040 0.336 1.540
H 1.222 -1.697 2.627
H -2.001 2.031 1.153
H 3.357 -1.706 -3.060
N 0.779 1.938 0.725
C -1.046 -0.662 3.367
H -1.752 -2.322 -2.761
C 2.540 -1.215 -2.544
H -1.396 -1.200 2.496
H -1.691 3.785 -0.766
H 0.252 2.661 1.209
H -2.838 -3.306 -1.772
H 3.577 -0.578 -0.784
H 0.199 3.585 -1.992
C 1.222 -1.779 1.544
H -3.512 -0.286 0.969
H -1.100 -3.215 -1.389
C 2.689 -1.148 -1.059
H -0.429 -1.300 3.993
C 0.517 2.113 -0.682
N 2.685 0.114 1.409
H 2.826 -2.160 -0.663
H -1.919 -0.318 3.914
N 0.300 3.491 -0.989
C 1.446 -0.414 0.908
O 1.529 -0.542 -0.519
H 1.351 1.773 -1.294
O -3.414 -1.077 -0.712
C -1.966 -2.662 -1.748
H 0.690 -0.220 -2.750
H 2.045 -2.433 1.262

C=CCO[C@@](C)(N)[C@]1(SC)N[C@@H](NN)O[C@@]1(CO)NC(C)=O, C12H25N5O4S:

Rotational constants (GHz): 0.323, 0.236, 0.193

47
C=CCO[C@@](C)(N)[C@]1(SC)N[C@@H](NN)O[C@@]1(CO)NC(C)=O
H 1.546 0.670 -1.210
H -2.318 -1.324 -0.474
H 2.025 -1.058 0.469
O 0.741 -1.168 -1.483
H -0.603 0.837 -2.754
H 1.925 -1.043 2.235
S -1.477 1.787 0.052
H 1.543 -3.073 -4.158
H -2.528 0.284 4.000
N -0.590 0.072 2.299
H 0.524 3.419 0.944
H -0.977 -2.032 0.230
C 0.434 0.101 1.284
C 1.348 -1.130 1.315
H -1.819 -0.787 5.232
C -3.020 0.917 0.421
H -1.141 0.824 4.945
H -2.899 0.163 1.194
O 0.689 -2.373 1.250
H 1.760 -0.088 -3.506
H -3.454 0.472 -0.472
N 0.967 1.306 -0.675
N 1.727 4.072 -0.486
C 1.420 -2.164 -3.579
H -3.698 1.690 0.779
N -1.372 -1.636 -0.616
N 1.489 3.283 0.672
C 1.868 -1.008 -4.062
H 0.413 -2.533 2.166
H -0.282 -2.712 -2.400
H -1.102 0.943 2.306
H 1.259 -3.123 -1.684
O -0.009 -1.645 3.715
C 0.739 -2.354 -2.261
H 2.714 4.282 -0.523
H 2.778 1.732 0.263
C -1.604 -0.043 4.474
C -0.641 -0.628 3.470
O 1.282 1.208 1.609
H 2.351 -0.958 -5.027
C -0.134 0.525 -0.131
C -0.526 -0.603 -1.148
H 1.472 3.547 -1.319
C 1.709 1.876 0.441
H -2.194 0.288 -2.225
H -1.169 -0.792 -3.172
C -1.167 -0.023 -2.402

C=CCO[C@@H]1CCO1, C6H10O2:

Rotational constants (GHz): 5.618, 1.075, 0.997

18
C=CCO[C@@H]1CCO1
C -1.109 -0.474 0.916
C -0.176 0.952 -0.662
H -1.807 -2.070 2.229
H 1.545 0.259 -1.830
H 2.424 1.769 -0.065
O -0.172 -0.330 -0.135
C -0.404 -2.876 0.896
C 0.970 1.159 -1.644
C -1.133 -1.885 1.400
H -1.189 1.226 -0.972
H -0.473 -3.874 1.303
C 1.528 2.113 -0.580
H 1.647 3.152 -0.881
H -2.107 -0.186 0.560
H 0.273 -2.705 0.072
H 0.684 1.631 -2.579
O 0.347 1.938 0.238
H -0.849 0.201 1.736

C=CCOCC[C@@]1(S)c2cnnnc2[C@@H](N(C)C)[C@@H]1NC, C14H23N5OS:

Rotational constants (GHz): 0.442, 0.206, 0.160

44
C=CCOCC[C@@]1(S)c2cnnnc2[C@@H](N(C)C)[C@@H]1NC
H 2.283 5.023 1.103
N 1.157 3.416 0.405
H 1.398 4.817 -1.111
H 3.203 3.507 1.010
H -2.347 0.136 -0.909
C -1.272 -4.151 -0.480
H -2.661 -2.172 -1.543
C -1.467 -0.506 -0.922
N 3.049 1.055 -0.264
H -1.172 3.019 1.439
H -3.019 2.423 -0.187
C 1.679 -1.190 -0.914
H -3.422 2.659 1.524
H 0.979 1.856 1.738
H -1.019 -0.405 -1.914
C 0.906 2.012 0.657
C 0.993 -0.167 -0.301
O -0.868 -2.818 -0.751
H -2.000 -4.468 -1.237
C 1.753 0.956 -0.004
H -0.233 -5.766 1.455
C -0.511 1.573 0.253
C -0.064 -5.024 -0.508
S -0.682 -0.642 1.805
N 3.652 0.023 -0.859
H 1.196 -6.400 0.470
C 0.322 -5.768 0.525
C -0.449 0.022 0.110
H -1.760 -4.203 0.501
H 1.219 -2.120 -1.211
C 2.227 3.944 1.245
H 2.376 3.356 -1.345
H 1.996 3.749 2.292
H 0.504 -5.029 -1.430
H 0.625 3.322 -1.625
N -1.451 2.069 1.228
N 2.994 -1.070 -1.179
C 1.410 3.735 -0.994
H -3.242 1.032 0.895
H -2.495 -2.010 0.216
C -1.962 -1.923 -0.736
H -0.254 -1.872 1.482
H -0.721 1.956 -0.760
C -2.850 2.046 0.831

C=CCOCC[C@@]1(S)c2cnnnc2[C@H](N(C)C)[C@H]1NC, C14H23N5OS:

Rotational constants (GHz): 0.458, 0.218, 0.193

44
C=CCOCC[C@@]1(S)c2cnnnc2[C@H](N(C)C)[C@H]1NC
S 1.190 -1.193 -1.510
N -0.971 0.693 1.445
H -0.323 -3.047 0.123
C -2.297 -1.999 -1.705
H 1.943 -2.326 0.835
H -1.054 -1.996 1.324
C -0.201 -2.097 0.652
H -1.264 1.605 -3.616
H 1.345 2.527 -0.479
C -0.716 2.383 -3.094
H 0.996 -0.008 -2.127
H 0.991 -3.106 2.109
H 1.488 3.255 -2.078
H 0.166 3.745 -0.997
H 0.034 2.792 -3.768
N -0.034 1.841 -1.921
C -0.284 0.502 0.183
N -3.026 0.559 -2.194
H 2.956 -0.174 0.668
H -0.459 0.196 2.161
H 0.740 0.828 0.336
H -2.674 -0.630 1.248
H -2.722 0.574 2.541
C -0.987 1.329 -0.926
C -0.250 -0.970 -0.382
N -3.765 -0.465 -2.620
C 3.618 -0.771 2.579
C -2.394 0.396 1.520
H 4.472 -0.896 3.235
H -1.557 2.155 -0.479
H 4.773 -0.040 0.986
C 3.788 -0.299 1.346
H 2.361 -2.153 3.613
N -3.412 -1.716 -2.395
O 1.200 -1.069 2.302
H -2.098 -3.052 -1.562
C -1.914 0.295 -1.521
C 0.782 2.897 -1.331
C 2.299 -1.145 3.187
H -1.423 3.180 -2.827
C 1.066 -2.214 1.476
H -2.958 1.068 0.874
H 2.075 -0.463 4.010
C -1.496 -0.991 -1.219